Computed tautomers (isolated molecules, 298.15 K, machine-learned potential, ±2 kJ/mol)

tautomer A	tautomer B	ΔH (A to B) (kJ/mol)	ΔG (A to B) (kJ/mol)
c1[nH]nc2c1C1CCCCCC1N2	C1=NNC2=NC3CCCCCC3C12	48	49
c1[nH]nc2c1C1CCCCCC1N2	c1n[nH]c2c1C1CCCCCC1N2	15	15
c1[nH]nc2c1C1CCCCCC1N2	C1=NN=C2NC3CCCCCC3C12	63	62
c1[nH]nc2c1C1CCCCCC1N2	C1=C2C(=NC3CCCCCC23)NN1	75	75
c1[nH]nc2c1CCC2	c1n[nH]c2c1CCC2	6	5
c1[nH]nc2c1CCNC2	c1n[nH]c2c1CCNC2	3	3
c1[nH]nc2c1CCS2	c1n[nH]c2c1CCS2	7	7